Acidities (computed, gas phase, 298.15 K, from a machine-learned potential, ±2 kJ/mol)

C=CCc1ccc(-c2ccccc2)[nH]1

| ion formed | atom | deprotonation enthalpy (kJ/mol) |
| --- | --- | --- |
| C=CCc1ccc(-c2ccccc2)[n-]1 | N | 1455 |

C=CCc1ccc(-c2ccncc2)[nH]1

| ion formed | atom | deprotonation enthalpy (kJ/mol) |
| --- | --- | --- |
| C=CCc1ccc(-c2ccncc2)[n-]1 | N | 1429 |

C=CCc1ccc(C(C)=O)[nH]1

| ion formed | atom | deprotonation enthalpy (kJ/mol) |
| --- | --- | --- |
| C=CCc1ccc(C(C)=O)[n-]1 | N | 1447 |
| C=CCc1ccc(C([CH2-])=O)[nH]1 | C | 1522 |

C=CCc1ccc(F)[nH]1

| ion formed | atom | deprotonation enthalpy (kJ/mol) |
| --- | --- | --- |
| C=CCc1ccc(F)[n-]1 | N | 1450 |

C=CCc1ccc(O)[nH]1

| ion formed | atom | deprotonation enthalpy (kJ/mol) |
| --- | --- | --- |
| C=CCc1ccc([O-])[nH]1 | O | 1456 |
| C=CCc1ccc(O)[n-]1 | N | 1467 |

C=CCc1ccc(SC)[nH]1

| ion formed | atom | deprotonation enthalpy (kJ/mol) |
| --- | --- | --- |
| C=CCc1ccc(SC)[n-]1 | N | 1467 |

C=CCc1ccc[nH]1

| ion formed | atom | deprotonation enthalpy (kJ/mol) |
| --- | --- | --- |
| C=CCc1ccc[n-]1 | N | 1494 |

C=Cc1ccc(-c2ccccc2)[nH]1

| ion formed | atom | deprotonation enthalpy (kJ/mol) |
| --- | --- | --- |
| C=Cc1ccc(-c2ccccc2)[n-]1 | N | 1441 |